## Computed bonds broken and formed (isolated molecules, 298.15 K, bond dissociation enthalpies in kJ/mol, from a machine-learned potential, ±2 kJ/mol)

Nc1nc(=O)[nH]cc1[SiH3] + Cl → Nc1nc(=O)[nH]c(Cl)c1[SiH3] + [H][H]; broken C-H in Nc1nc(=O)[nH]cc1[SiH3] 463.7, Cl-H in Cl 431.1; formed C-Cl in Nc1nc(=O)[nH]c(Cl)c1[SiH3] 393.0, H-H in [H][H] 435.4; ΔH 894.8 - 828.4 = 66.4 kJ/mol